Vibrations of O=C(C[C@H]1CCN[C@H]2CCC[C@@H]12)c1ccc2[nH]cnc2c1, C17H21N3O (computed, isolated molecules, harmonic)

Vibrational wavenumbers, cm⁻¹: 16, 25, 55, 71, 90, 104, 145, 192, 214, 219, 238, 271, 285, 304, 335, 343, 387, 422, 427, 456, 468, 489, 511, 551, 558, 586, 625, 633, 666, 672, 705, 760, 778, 784, 796, 822, 826, 860, 874, 884, 889, 905, 926, 933, 939, 941, 948, 966, 984, 1005, 1008, 1029, 1033, 1057, 1080, 1083, 1099, 1133, 1134, 1157, 1168, 1171, 1188, 1210, 1217, 1231, 1245, 1257, 1275, 1280, 1284, 1311, 1314, 1323, 1328, 1337, 1340, 1351, 1362, 1365, 1374, 1382, 1389, 1408, 1422, 1425, 1468, 1475, 1482, 1487, 1495, 1500, 1511, 1517, 1525, 1535, 1631, 1668, 1734, 2937, 2971, 3010, 3016, 3034, 3036, 3038, 3042, 3052, 3071, 3083, 3097, 3104, 3106, 3115, 3194, 3214, 3217, 3252, 3527, 3681
Zero-point energy: 226.5 kcal/mol
Entropy at 298.15 K (vibrations below 60 cm^-1 counted as 60): 555.9 J/(mol K)
Rotational constants (GHz): 0.604, 0.157, 0.152